Computed heats of reaction (gas phase, 298.15 K, from a machine-learned potential, ±3 kJ/mol)

reaction	heat of reaction (kJ/mol)	ΔG (kJ/mol)
CC(=O)CC(N)CCO + hydroxylamine, NO ⇌ CC(CC(N)CCO)=NO + water, O	-42.0	-32.0
CC(=O)CC(N)CCO + water, O ⇌ CC(O)(O)CC(N)CCO	-15.6	33.9
CC(=O)CC(N)CCO + methane, C ⇌ CCC(N)CC(C)=O + methanol, CO	27.8	16.9
CC(=O)CC(N)CCO + methane, C ⇌ ethane, CC + NC(CC=O)CCO	45.9	45.5
CC(=O)CC(N)CO + methane, C ⇌ acetaldehyde, CC=O + CCC(N)CO	45.6	37.5
CC(=O)CC(N)CO + hydrogen cyanide, C#N ⇌ CC(O)(C#N)CC(N)CO	-44.2	9.9
CC(=O)CC(N)CO + chlorine, ClCl ⇌ CC(=O)C(Cl)C(N)CO + hydrogen chloride, Cl	-113.2	-109.2
CC(=O)CC(N)CO + methylamine, CN ⇌ CN=C(C)CC(N)CO + water, O	1.2	7.5
CC(=O)CC(N)CS + methane, C ⇌ 2-butanone, CCC(C)=O + NCCS	27.0	15.7
CC(=O)CC(N)CS + chlorine, ClCl ⇌ NC(CS)CC(=O)CCl + hydrogen chloride, Cl	-105.9	-102.6
CC(=O)CC(N)CS + methane, C ⇌ CC(=O)CCN + CCS	25.9	15.8
CC(=O)CC(N)CS + methanol, CO ⇌ COC(C)(O)CC(N)CS	-26.6	32.5
CC(=O)NC(C)N + chlorine, ClCl ⇌ CC(N)NC(=O)CCl + hydrogen chloride, Cl	-118.5	-112.5
CC(=O)NC(C)N + chlorine, ClCl ⇌ CC(=O)NC(N)CCl + hydrogen chloride, Cl	-121.4	-117.2
CC(=O)NC(C)N + water, O ⇌ acetic acid, CC(=O)O + CC(N)N	21.5	18.0
CC(=O)NCC(N)CF + methane, C ⇌ CC(N)CF + N-methylacetamide, CNC(C)=O	23.0	9.9
CC(=O)NCC(N)CF + chlorine, ClCl ⇌ CC(=O)NCC(N)C(F)Cl + hydrogen chloride, Cl	-131.5	-128.9
CC(=O)NCC(N)CF + water, O ⇌ acetic acid, CC(=O)O + NCC(N)CF	26.9	22.1
CC(=O)NCC(N)CF + methane, C ⇌ ethane, CC + NC(CF)CNC=O	41.0	39.9
CC(=O)NCCN + chlorine, ClCl ⇌ CC(=O)NCC(N)Cl + hydrogen chloride, Cl	-147.8	-145.0
CC(=O)NCCN + water, O ⇌ acetic acid, CC(=O)O + NCCN	28.1	24.1
CC(=O)NCCN + methane, C ⇌ ethylamine, CCN + N-methylacetamide, CNC(C)=O	26.5	14.4
CC(=O)NCCN + chlorine, ClCl ⇌ NCCNC(=O)CCl + hydrogen chloride, Cl	-113.3	-109.5
CC(=O)OCC(C)N + chlorine, ClCl ⇌ CC(=O)OC(Cl)C(C)N + hydrogen chloride, Cl	-128.0	-124.4
CC(=O)OCC(C)N + water, O ⇌ acetic acid, CC(=O)O + CC(N)CO	11.2	7.7
CC(=O)OCC(C)N + chlorine, ClCl ⇌ CC(=O)OCC(N)CCl + hydrogen chloride, Cl	-118.3	-114.2
CC(=O)OCC(C)N + methane, C ⇌ ethylamine, CCN + ethyl acetate, CCOC(C)=O	26.1	16.3
CC(=O)OCC(N)CO + chlorine, ClCl ⇌ NC(CO)COC(=O)CCl + hydrogen chloride, Cl	-92.8	-91.2
CC(=O)OCC(N)CO + water, O ⇌ acetic acid, CC(=O)O + NC(CO)CO	17.0	8.6
CC(=O)OCC(N)CO ⇌ CC(=O)OCC(N)C=O + hydrogen, [H][H]	82.8	42.3
CC(=O)OCC(N)CO + methane, C ⇌ CC(=O)OCC(C)N + methanol, CO	30.4	16.9